Reaction enthalpies from bond strengths, computed (gas phase, 298.15 K, bond dissociation enthalpies in kJ/mol, machine-learned potential, ±2 kJ/mol)

C=CCOCc1ccncc1 + hydrogen ([H][H]) → propene (C=CC) + OCc1ccncc1
Broken: C-O in C=CCOCc1ccncc1 296, H-H in hydrogen ([H][H]) 435
Formed: C-H in propene (C=CC) 366, O-H in OCc1ccncc1 440
ΔH = 731 - 806 = -75 kJ/mol

NC(=O)C1=NOCC1 + hydrogen bromide (Br) → BrC1=NOCC1 + formamide (NC=O)
Broken: C-C in NC(=O)C1=NOCC1 435, Br-H in hydrogen bromide (Br) 365
Formed: C-Br in BrC1=NOCC1 338, C-H in formamide (NC=O) 393
ΔH = 800 - 731 = 69 kJ/mol

CC(C)(C)CC=C=Cc1ccc(N)cc1 + hydrogen sulfide (S) → methanethiol (CS) + CC(C)CC=C=Cc1ccc(N)cc1
Broken: C-C in CC(C)(C)CC=C=Cc1ccc(N)cc1 365, S-H in hydrogen sulfide (S) 380
Formed: C-S in methanethiol (CS) 311, C-H in CC(C)CC=C=Cc1ccc(N)cc1 405
ΔH = 745 - 716 = 29 kJ/mol